A relaxed molecule, computed positions (Å). Atoms in the order of the SMILES, hydrogens last

**CC(C)(C)[C@H]1N[C@H]1N**

22
CC(C)(C)[C@H]1N[C@H]1N
C -1.773 1.052 -0.250
C -0.311 0.623 -0.120
C 0.235 0.350 -1.520
C 0.496 1.740 0.538
C -0.289 -0.582 0.804
N -0.613 -1.911 0.255
C 0.688 -1.709 0.870
N 1.817 -1.953 0.023
H -1.859 1.946 -0.869
H -2.362 0.258 -0.710
H -2.204 1.275 0.728
H -0.003 1.195 -2.168
H 1.317 0.234 -1.518
H -0.218 -0.545 -1.946
H 0.100 1.982 1.525
H 0.462 2.644 -0.070
H 1.540 1.447 0.654
H -0.741 -0.350 1.765
H -1.237 -2.429 0.859
H 0.828 -2.126 1.861
H 1.552 -1.823 -0.942
H 2.574 -1.316 0.232